Acidities of COCC(C)(C)S (calculated, gas phase, 298.15 K, machine-learned potential, ±0.4 kcal/mol)

ion formed,atom,deprotonation enthalpy (kcal/mol)
COCC(C)(C)[S-],S,350.0